Computed tautomeric equilibria (isolated molecules, 298.15 K, machine-learned potential, ±1.7 kJ/mol):

tautomer A: tautomer B, ΔH (A to B) (kJ/mol), ΔG (A to B) (kJ/mol), B at equilibrium (%)
- CN(C)c1coc(N)n1: CN(C)c1coc(=N)[nH]1, 49, 49, <1